Electron affinities of radicals (computed, isolated molecules, 298.15 K, machine-learned potential, ±1.9 kJ/mol)

| radical | anion | electron affinity (kJ/mol) |
| --- | --- | --- |
| CCN1CCC[N]C1 | CCN1CCC[N-]C1 | 97 |